Calculated conformers (gas phase, atoms numbered as in the SMILES, hydrogens last, ±0.004 eV):

CC[C@@H]1CC[C@@H](C(C)=O)C[C@@H]1O[C@H](C)[C@H](C)c1nccnc1N

conformer: shape | relative energy (eV)
- 1: C1-C2-C3-C4 -62°; C5-C6-C7-C8 -172°; C10-C11-O12-C13 107°; C11-O12-C13-C14 -59°; O12-C13-C15-C16 -171°; C2 on C3 equatorial; C7 on C6 equatorial; O12 on C11 axial; hydrogen bond N23-H···O12 2.07 Å | 0.000
- 2: C1-C2-C3-C4 -179°; C5-C6-C7-C8 23°; C10-C11-O12-C13 67°; C11-O12-C13-C14 32°; O12-C13-C15-C16 -63°; C2 on C3 equatorial; C7 on C6 equatorial; O12 on C11 axial; hydrogen bond N23-H···O9 2.14 Å | 0.100
- 3: C1-C2-C3-C4 -170°; C5-C6-C7-C8 -59°; C10-C11-O12-C13 117°; C11-O12-C13-C14 -70°; O12-C13-C15-C16 -56°; C2 on C3 equatorial; C7 on C6 equatorial; O12 on C11 axial | 0.126
- 4: C1-C2-C3-C4 -65°; C5-C6-C7-C8 -154°; C10-C11-O12-C13 70°; C11-O12-C13-C14 -115°; O12-C13-C15-C16 -59°; C2 on C3 equatorial; C7 on C6 equatorial; O12 on C11 axial | 0.133
- 5: C1-C2-C3-C4 -74°; C5-C6-C7-C8 -172°; C10-C11-O12-C13 107°; C11-O12-C13-C14 -68°; O12-C13-C15-C16 -171°; hydrogen bond N23-H···O12 2.14 Å | 0.291

CC[C@@H]1CC[C@@H](C(C)C)[C@@H]1NC

- 1: C1-C2-C3-C4 -180°; C5-C6-C7-C8 -54°; C6-C10-N11-C12 77° | 0.000
- 2: C1-C2-C3-C4 -70°; C5-C6-C7-C8 -68°; C6-C10-N11-C12 169° | 0.012
- 3: C1-C2-C3-C4 178°; C5-C6-C7-C8 68°; C6-C10-N11-C12 71° | 0.036
- 4: C1-C2-C3-C4 -67°; C5-C6-C7-C8 64°; C6-C10-N11-C12 69° | 0.063
- 5: C1-C2-C3-C4 -73°; C5-C6-C7-C8 72°; C6-C10-N11-C12 -179° | 0.064

CC[C@@H]1CC[C@@H](C(C)C)[C@H]1NC

- 1: C1-C2-C3-C4 -61°; C5-C6-C7-C8 -58°; C6-C10-N11-C12 -174° | 0.000
- 2: C1-C2-C3-C4 65°; C5-C6-C7-C8 177°; C6-C10-N11-C12 -173° | 0.042
- 3: C1-C2-C3-C4 -62°; C5-C6-C7-C8 59°; C6-C10-N11-C12 -78° | 0.055
- 4: C1-C2-C3-C4 -68°; C5-C6-C7-C8 57°; C6-C10-N11-C12 -71° | 0.072

CC[C@@H]1CC[C@H](C(C)C)[C@@H]1NC

- 1: C1-C2-C3-C4 -62°; C5-C6-C7-C8 -175°; C6-C10-N11-C12 150° | 0.000
- 2: C1-C2-C3-C4 -170°; C5-C6-C7-C8 62°; C6-C10-N11-C12 149° | 0.003
- 3: C1-C2-C3-C4 180°; C5-C6-C7-C8 173°; C6-C10-N11-C12 97° | 0.054
- 4: C1-C2-C3-C4 -63°; C5-C6-C7-C8 173°; C6-C10-N11-C12 98° | 0.076
- 5: C1-C2-C3-C4 -173°; C5-C6-C7-C8 179°; C6-C10-N11-C12 -64° | 0.104

CC[C@@H]1CC[C@@H](C(F)(F)F)[C@@H]2SCCC[C@@H]12

- 1: C1-C2-C3-C4 -74°; C5-C6-C7-F8 -59° | 0.000
- 2: C1-C2-C3-C4 -56°; C5-C6-C7-F8 -176° | 0.001
- 3: C1-C2-C3-C4 72°; C5-C6-C7-F8 -55° | 0.002
- 4: C1-C2-C3-C4 -179°; C5-C6-C7-F8 180° | 0.056
- 5: C1-C2-C3-C4 -145°; C5-C6-C7-F8 -57° | 0.072

CC[C@@H]1CC[C@@H](C(F)(F)F)[C@@H]2SCCC[C@H]12

- 1: C1-C2-C3-C4 -179°; C5-C6-C7-F8 -41°; C2 on C3 equatorial; C7 on C6 equatorial; S12 on C11 equatorial; C15 on C16 axial; C6 on C11 axial; C3 on C16 equatorial | 0.000
- 2: C1-C2-C3-C4 -71°; C5-C6-C7-F8 -41°; C2 on C3 equatorial; C7 on C6 equatorial; S12 on C11 equatorial; C15 on C16 axial; C6 on C11 axial; C3 on C16 equatorial | 0.017
- 3: C1-C2-C3-C4 34°; C5-C6-C7-F8 78°; C2 on C3 equatorial; C7 on C6 equatorial; S12 on C11 equatorial; C15 on C16 axial; C6 on C11 axial; C3 on C16 equatorial | 0.130
- 4: C1-C2-C3-C4 -177°; C5-C6-C7-F8 76° | 0.188
- 5: C1-C2-C3-C4 -68°; C5-C6-C7-F8 -163° | 0.206